Calculated heats of reaction (isolated molecules, 298.15 K, from a machine-learned potential, ±0.6 kcal/mol)

| reaction | type | reaction enthalpy (kcal/mol) |
| --- | --- | --- |
| C#CCCSCC#CC + hydrogen peroxide (OO) → C#CCCS(=O)CC#CC + water (O) | oxidation of the sulfur atom with hydrogen peroxide | -51.2 |